Conformers of CSC[P@@H]OC(C)=O, computed (gas phase, atoms numbered as in the SMILES, hydrogens last, ±0.1 kcal/mol)

conformer  shape                                                                     energy above the lowest (kcal/mol)
1          C1-S2-C3-P4 -83°; S2-C3-P4-O5 -168°; C3-P4-O5-C6 -77°; P4-O5-C6-C7 -172°  0.00
2          C1-S2-C3-P4 91°; S2-C3-P4-O5 -160°; C3-P4-O5-C6 62°; P4-O5-C6-C7 -180°    0.24
3          C1-S2-C3-P4 -82°; S2-C3-P4-O5 -176°; C3-P4-O5-C6 60°; P4-O5-C6-C7 179°    0.37
4          C1-S2-C3-P4 90°; S2-C3-P4-O5 -154°; C3-P4-O5-C6 -75°; P4-O5-C6-C7 -171°   0.73
5          C1-S2-C3-P4 175°; S2-C3-P4-O5 -38°; C3-P4-O5-C6 -70°; P4-O5-C6-C7 -179°   0.89